# Computed tautomers (isolated molecules, 298.15 K, from a machine-learned potential, ±0.5 kcal/mol)

tautomer A: tautomer B; ΔH (A to B) (kcal/mol); ΔG (A to B) (kcal/mol)
- CC(=O)C(O)C=COC(F)(F)F: CC(O)C(=O)C=COC(F)(F)F; -1.1; -0.9
- CC(=O)C(O)C=COC(F)(F)F: C=C(O)C(O)C=COC(F)(F)F; 14.1; 14.4
- CC(=O)C(O)C=COC(F)(F)F: CC(O)=C(O)C=COC(F)(F)F; 5.8; 5.9
- CSCC=Cc1cccc(OC(C)=O)c1: C=C(O)Oc1cccc(C=CCSC)c1; 24.3; 24.9
- C=C(C)CC=C=CC(C)=O: C=C(O)C=C=CCC(=C)C; 11.8; 12.2
- CC(=O)OC=CCO: C=C(O)OC=CCO; 26.8; 27.3
- NC(O)C(=O)OCF: NC(=O)C(O)OCF; -6.4; -6.2
- NC(O)C(=O)OCF: NC(O)=C(O)OCF; 22.0; 22.0
- NC(O)C(=O)OCF: N=C(O)C(O)OCF; 7.0; 7.5
- CC(=O)NCC(C)C(C)C: C=C(O)NCC(C)C(C)C; 25.2; 25.9
- CC(=O)NCC(C)C(C)C: CC(O)=NCC(C)C(C)C; 13.4; 13.6
- CC(=O)Oc1ccc(C)o1: C=C(O)Oc1ccc(C)o1; 24.5; 24.7